Effects of one substituent (computed, gas phase, 298.15 K, machine-learned potential, ±2 kJ/mol):

**Bond dissociation enthalpy**

substituent: molecule | product | bond dissociation enthalpy (kJ/mol)
- bromo: NCC(O)C(=O)OCBr | NC[C](O)C(=O)OCBr + [H] | 346.0
- fluoro: NCC(O)C(=O)OCF | NC[C](O)C(=O)OCF + [H] | 348.4
- nitro: NCC(O)C(=O)OC[N+](=O)[O-] | NC[C](O)C(=O)OC[N+](=O)[O-] + [H] | 351.8
- amino: NCOC(=O)C(O)CN | NCOC(=O)[C](O)CN + [H] | 351.9
- acetamido: CC(=O)NCOC(=O)C(O)CN | CC(=O)NCOC(=O)[C](O)CN + [H] | 352.2
- cyclopropyl: NCC(O)C(=O)OCC1CC1 | NC[C](O)C(=O)OCC1CC1 + [H] | 352.6
- acetoxy: CC(=O)OCOC(=O)C(O)CN | CC(=O)OCOC(=O)[C](O)CN + [H] | 353.0
- trifluoromethyl: NCC(O)C(=O)OCC(F)(F)F | NC[C](O)C(=O)OCC(F)(F)F + [H] | 353.3
- benzyl: NCC(O)C(=O)OCCc1ccccc1 | NC[C](O)C(=O)OCCc1ccccc1 + [H] | 353.9
- dimethylamino: CN(C)COC(=O)C(O)CN | CN(C)COC(=O)[C](O)CN + [H] | 354.1
- methoxy: COCOC(=O)C(O)CN | COCOC(=O)[C](O)CN + [H] | 354.2
- aminomethyl: NCCOC(=O)C(O)CN | NCCOC(=O)[C](O)CN + [H] | 354.3
- methylthio: CSCOC(=O)C(O)CN | CSCOC(=O)[C](O)CN + [H] | 354.4
- isopropyl: CC(C)COC(=O)C(O)CN | CC(C)COC(=O)[C](O)CN + [H] | 354.5
- ethyl: CCCOC(=O)C(O)CN | CCCOC(=O)[C](O)CN + [H] | 354.6
- H: COC(=O)C(O)CN | COC(=O)[C](O)CN + [H] | 355.1
- methyl: CCOC(=O)C(O)CN | CCOC(=O)[C](O)CN + [H] | 355.2
- tert-butyl: CC(C)(C)COC(=O)C(O)CN | CC(C)(C)COC(=O)[C](O)CN + [H] | 355.2
- vinyl: C=CCOC(=O)C(O)CN | C=CCOC(=O)[C](O)CN + [H] | 355.3
- carboxy: NCC(O)C(=O)OCC(=O)O | NC[C](O)C(=O)OCC(=O)O + [H] | 355.7
- acetyl: CC(=O)COC(=O)C(O)CN | CC(=O)COC(=O)[C](O)CN + [H] | 356.0
- formyl: NCC(O)C(=O)OCC=O | NC[C](O)C(=O)OCC=O + [H] | 357.5
- mercapto: NCC(O)C(=O)OCS | NC[C](O)C(=O)OCS + [H] | 358.3
- hydroxy: NCC(O)C(=O)OCO | NC[C](O)C(=O)OCO + [H] | 358.7
- cyano: N#CCOC(=O)C(O)CN | N#CCOC(=O)[C](O)CN + [H] | 358.8
- methoxycarbonyl: COC(=O)COC(=O)C(O)CN | COC(=O)COC(=O)[C](O)CN + [H] | 359.6
- phenyl: NCC(O)C(=O)OCc1ccccc1 | NC[C](O)C(=O)OCc1ccccc1 + [H] | 359.6
- ethynyl: C#CCOC(=O)C(O)CN | C#CCOC(=O)[C](O)CN + [H] | 362.2
- carbamoyl: NCC(O)C(=O)OCC(N)=O | NC[C](O)C(=O)OCC(N)=O + [H] | 363.8
- methylsulfonyl: CS(=O)(=O)COC(=O)C(O)CN | CS(=O)(=O)COC(=O)[C](O)CN + [H] | 364.7
- chloro: NCC(O)C(=O)OCCl | NC[C](O)C(=O)OCCl + [H] | 365.2
- hydroxymethyl: NCC(O)C(=O)OCCO | NC[C](O)C(=O)OCCO + [H] | 365.8

- 2-thienyl: COC(=O)Cc1cccs1 | CO[C]=O + [CH2]c1cccs1 | 323.0
- 4-nitrophenyl: COC(=O)Cc1ccc([N+](=O)[O-])cc1 | CO[C]=O + [CH2]c1ccc([N+](=O)[O-])cc1 | 333.6
- 4-cyanophenyl: COC(=O)Cc1ccc(C#N)cc1 | CO[C]=O + [CH2]c1ccc(C#N)cc1 | 333.7
- isopropenyl: C=C(C)CC(=O)OC | [CH2]C(=C)C + CO[C]=O | 334.5
- 4-chlorophenyl: COC(=O)Cc1ccc(Cl)cc1 | CO[C]=O + [CH2]c1ccc(Cl)cc1 | 336.1
- 4-methoxyphenyl: COC(=O)Cc1ccc(OC)cc1 | CO[C]=O + [CH2]c1ccc(OC)cc1 | 336.4
- phenyl: COC(=O)Cc1ccccc1 | CO[C]=O + [CH2]c1ccccc1 | 337.5
- 4-fluorophenyl: COC(=O)Cc1ccc(F)cc1 | CO[C]=O + [CH2]c1ccc(F)cc1 | 337.9
- amino: COC(=O)CN | CO[C]=O + [CH2]N | 363.4
- methoxy: COCC(=O)OC | [CH2]OC + CO[C]=O | 367.1
- chloro: COC(=O)CCl | CO[C]=O + [CH2]Cl | 367.1
- nitro: COC(=O)C[N+](=O)[O-] | CO[C]=O + [CH2][N+](=O)[O-] | 369.6
- bromo: COC(=O)CBr | CO[C]=O + [CH2]Br | 373.4
- fluoro: COC(=O)CF | CO[C]=O + [CH2]F | 380.5
- hydroxy: COC(=O)CO | CO[C]=O + [CH2]O | 381.0
- silyl: COC(=O)C[SiH3] | CO[C]=O + [CH2][SiH3] | 386.5
- trifluoromethyl: COC(=O)CC(F)(F)F | CO[C]=O + [CH2]C(F)(F)F | 387.6
- chloromethyl: COC(=O)CCCl | CO[C]=O + [CH2]CCl | 388.6
- cyclobutyl: COC(=O)CC1CCC1 | CO[C]=O + [CH2]C1CCC1 | 389.3
- tert-butyl: COC(=O)CC(C)(C)C | CO[C]=O + [CH2]C(C)(C)C | 392.4
- methylsulfonyl: COC(=O)CS(C)(=O)=O | CO[C]=O + [CH2]S(C)(=O)=O | 393.8
- allyl: C=CCCC(=O)OC | [CH2]CC=C + CO[C]=O | 393.9
- H: COC(C)=O | CO[C]=O + [CH3] | 395.3
- difluoromethyl: COC(=O)CC(F)F | CO[C]=O + [CH2]C(F)F | 395.3
- cyanomethyl: COC(=O)CCC#N | CO[C]=O + [CH2]CC#N | 395.5
- dihydroxyboryl: COC(=O)CB(O)O | CO[C]=O + [CH2]B(O)O | 395.6
- benzyl: COC(=O)CCc1ccccc1 | CO[C]=O + [CH2]Cc1ccccc1 | 395.8
- carboxymethyl: COC(=O)CCC(=O)O | CO[C]=O + [CH2]CC(=O)O | 396.4
- 2-oxopropyl: COC(=O)CCC(C)=O | CO[C]=O + [CH2]CC(C)=O | 398.7
- 2-hydroxyethyl: COC(=O)CCCO | CO[C]=O + [CH2]CCO | 398.9
- aminomethyl: COC(=O)CCN | CO[C]=O + [CH2]CN | 399.4

**Deprotonation enthalpy**

substituent: molecule | product | deprotonation enthalpy (kJ/mol)
- hydroxymethyl: O=C(CCO)CCO | O=C(CC[O-])CCO | 1467.3
- hydroxy: O=C(CO)CCO | O=C(CO)CC[O-] | 1469.0
- 2-hydroxyethyl: O=C(CCO)CCCO | O=C(CC[O-])CCCO | 1471.5
- nitro: O=C(CCO)C[N+](=O)[O-] | O=C(CC[O-])C[N+](=O)[O-] | 1474.6
- 4-cyanophenyl: N#Cc1ccc(CC(=O)CCO)cc1 | N#Cc1ccc(CC(=O)CC[O-])cc1 | 1483.6
- 4-(trifluoromethyl)phenyl: O=C(CCO)Cc1ccc(C(F)(F)F)cc1 | O=C(CC[O-])Cc1ccc(C(F)(F)F)cc1 | 1489.1
- trifluoromethyl: O=C(CCO)CC(F)(F)F | O=C(CC[O-])CC(F)(F)F | 1494.9
- cyanomethyl: N#CCCC(=O)CCO | N#CCCC(=O)CC[O-] | 1495.0
- phenoxy: O=C(CCO)COc1ccccc1 | O=C(CC[O-])COc1ccccc1 | 1495.7
- trifluoromethoxy: O=C(CCO)COC(F)(F)F | O=C(CC[O-])COC(F)(F)F | 1495.8
- 4-chlorophenyl: O=C(CCO)Cc1ccc(Cl)cc1 | O=C(CC[O-])Cc1ccc(Cl)cc1 | 1497.7
- acetyl: CC(=O)CC(=O)CCO | CC(=O)CC(=O)CC[O-] | 1497.8
- difluoromethyl: O=C(CCO)CC(F)F | O=C(CC[O-])CC(F)F | 1499.0
- 4-fluorophenyl: O=C(CCO)Cc1ccc(F)cc1 | O=C(CC[O-])Cc1ccc(F)cc1 | 1501.8
- bromo: O=C(CBr)CCO | O=C(CBr)CC[O-] | 1506.1
- mercapto: O=C(CS)CCO | O=C(CS)CC[O-] | 1508.7
- 2-thienyl: O=C(CCO)Cc1cccs1 | O=C(CC[O-])Cc1cccs1 | 1509.3
- chloromethyl: O=C(CCO)CCCl | O=C(CC[O-])CCCl | 1511.1
- oxiranyl: O=C(CCO)CC1CO1 | O=C(CC[O-])CC1CO1 | 1513.3
- benzyl: O=C(CCO)CCc1ccccc1 | O=C(CC[O-])CCc1ccccc1 | 1513.8
- acetoxy: CC(=O)OCC(=O)CCO | CC(=O)OCC(=O)CC[O-] | 1514.9
- 2-furyl: O=C(CCO)Cc1ccco1 | O=C(CC[O-])Cc1ccco1 | 1515.0
- aminomethyl: NCCC(=O)CCO | NCCC(=O)CC[O-] | 1515.5
- fluoro: O=C(CF)CCO | O=C(CF)CC[O-] | 1516.3
- 4-methylphenyl: Cc1ccc(CC(=O)CCO)cc1 | Cc1ccc(CC(=O)CC[O-])cc1 | 1516.3
- fluoromethyl: O=C(CCO)CCF | O=C(CC[O-])CCF | 1516.6
- silyl: O=C(C[SiH3])CCO | O=C(C[SiH3])CC[O-] | 1519.5
- 4-aminophenyl: Nc1ccc(CC(=O)CCO)cc1 | Nc1ccc(CC(=O)CC[O-])cc1 | 1521.1
- propargyl: C#CCCC(=O)CCO | C#CCCC(=O)CC[O-] | 1522.8
- allyl: C=CCCC(=O)CCO | C=CCCC(=O)CC[O-] | 1523.2
- dimethylphosphino: CP(C)CC(=O)CCO | CP(C)CC(=O)CC[O-] | 1523.7
- isopropenyl: C=C(C)CC(=O)CCO | C=C(C)CC(=O)CC[O-] | 1524.3
- trimethylsilyl: C[Si](C)(C)CC(=O)CCO | C[Si](C)(C)CC(=O)CC[O-] | 1526.6
- methoxymethyl: COCCC(=O)CCO | COCCC(=O)CC[O-] | 1527.8
- cyclobutyl: O=C(CCO)CC1CCC1 | O=C(CC[O-])CC1CCC1 | 1531.4
- isopropyl: CC(C)CC(=O)CCO | CC(C)CC(=O)CC[O-] | 1532.8
- dimethylamino: CN(C)CC(=O)CCO | CN(C)CC(=O)CC[O-] | 1534.5
- ethyl: CCCC(=O)CCO | CCCC(=O)CC[O-] | 1535.0
- 2-oxopropyl: CC(=O)CCC(=O)CCO | CC(=O)CCC(=O)CC[O-] | 1536.3
- methyl: CCC(=O)CCO | CCC(=O)CC[O-] | 1536.7